# Calculated bonds broken and formed (gas phase, 298.15 K, bond dissociation enthalpies in kJ/mol, from a machine-learned potential, ±2 kJ/mol)

CC(=O)NCCc1cccc(CO)c1 + N -> NCCc1cccc(CO)c1 + CC(N)=O
Broken: C-N in CC(=O)NCCc1cccc(CO)c1 409.3, N-H in N 448.6
Formed: C-N in NCCc1cccc(CO)c1 362.8, N-H in CC(N)=O 466.9
ΔH = 857.9 - 829.7 = 28.2 kJ/mol

O=C(Cc1ccc([N+](=O)[O-])cc1)NO + [H][H] -> O=CCc1ccc([N+](=O)[O-])cc1 + NO
Broken: C-N in O=C(Cc1ccc([N+](=O)[O-])cc1)NO 328.5, H-H in [H][H] 435.4
Formed: C-H in O=CCc1ccc([N+](=O)[O-])cc1 373.1, N-H in NO 354.8
ΔH = 763.9 - 727.9 = 36.0 kJ/mol